A relaxed molecule: calculated positions (Å); atoms in the order of the SMILES, hydrogens last

7
CH3BClF
F 1.238 -1.172 -0.306
C 0.331 -0.166 -0.593
B -0.504 0.334 0.626
Cl -0.289 -0.336 2.206
H -0.347 -0.527 -1.375
H 0.877 0.676 -1.031
H -1.307 1.194 0.474

Bonds of each atom but hydrogen, with their lengths:
F1: C2 1.385
C2: F1 1.385, B3 1.560, H5 1.096, H6 1.095
B3: C2 1.560, Cl4 1.730, H7 1.186
Cl4: B3 1.730

SMILES: FCBCl